Proton affinities of OCc1cnccc1O, computed (gas phase, 298.15 K, ±2 kJ/mol)

| ion formed | atom | proton affinity (kJ/mol) |
| --- | --- | --- |
| OCc1c[nH+]ccc1O | N | 964 |
| Oc1ccncc1C[OH2+] | O | 800 |